## Enthalpies of isomers, computed (gas phase, 298.15 K)

### C9H13BrO (±0.5 kcal/mol)

isomer,enthalpy above the lowest of these (kcal/mol)
C=C[C@@H](Br)C[C@H](C=C)C(C)=O,0.0
C=CO[C@@H](/C=C\Br)C1CCC1,28.6
C=C(Br)CO/C=C/C1CCC1,30.1

### C8H16Si (±0.4 kcal/mol)

isomer,enthalpy above the lowest of these (kcal/mol)
C=C[C@@H]1C[C@H]1[Si](C)(C)C,0.0
C=C(/C=C/[SiH3])C(C)(C)C,18.9

### C7H11NO3 (±0.2 kcal/mol)

isomer,enthalpy above the lowest of these (kcal/mol)
CC#CC[C@@H](O)[C@@H](O)C(N)=O,0.0
CC#CC[C@@H](O)[C@H](O)C(N)=O,0.2

### C16H15ClN2O3S2 (±0.3 kcal/mol)

isomer,enthalpy above the lowest of these (kcal/mol)
CS[C@@]12CC[C@@]13O[C@@H](/N=C/c1cccc4scnc14)OC[C@@]3(Cl)O2,0.0
CS[C@@]12CC[C@@]13O[C@@H](/N=C\c1cccc4scnc14)OC[C@@]3(Cl)O2,5.0
CS[C@@]12CC[C@@]13O[C@@H](/N=C/c1cccc4scnc14)OC[C@]3(Cl)O2,25.2